## Vibrations (calculated, isolated molecules, harmonic)

### CC(=O)[C@]12CC[C@H](O)[C@@H]1CCN2, C9H15NO2

Frequencies (harmonic, cm-1): 67, 114, 133, 139, 155, 211, 239, 277, 305, 368, 420, 504, 527, 537, 551, 631, 657, 665, 708, 730, 795, 822, 841, 884, 920, 928, 960, 979, 991, 1012, 1038, 1050, 1060, 1117, 1148, 1159, 1187, 1203, 1221, 1233, 1257, 1261, 1279, 1305, 1320, 1330, 1342, 1350, 1364, 1396, 1407, 1446, 1462, 1475, 1489, 1489, 1504, 1504, 1521, 1751, 2974, 3039, 3055, 3057, 3067, 3078, 3084, 3096, 3109, 3121, 3130, 3132, 3165, 3507, 3705
Zero-point energy: 622.4 kJ/mol
Entropy at 298.15 K (vibrations below 60 cm^-1 counted as 60): 428.0 J/(mol K)
Rotational constants (GHz): 1.262, 0.970, 0.841

### CC(=O)[C@]12CC[C@@H](O)[C@H]1CCN2, C9H15NO2

Frequencies (harmonic, cm-1): 68, 84, 145, 153, 167, 191, 278, 280, 356, 370, 390, 442, 522, 557, 588, 651, 658, 672, 700, 765, 836, 854, 881, 899, 928, 945, 963, 981, 998, 1014, 1042, 1054, 1087, 1094, 1109, 1146, 1181, 1193, 1206, 1226, 1249, 1258, 1287, 1314, 1320, 1324, 1334, 1341, 1362, 1372, 1393, 1450, 1472, 1478, 1486, 1489, 1497, 1503, 1534, 1759, 3024, 3039, 3045, 3063, 3074, 3080, 3090, 3101, 3108, 3118, 3123, 3129, 3158, 3511, 3624
Zero-point energy: 623.1 kJ/mol
Entropy at 298.15 K (vibrations below 60 cm^-1 counted as 60): 427.3 J/(mol K)
Rotational constants (GHz): 1.415, 0.927, 0.737

### CC(=O)[C@]12CC[C@H](P(C)C)[C@H]([N+](=O)[O-])[C@@H]1CCCCN2, C14H25N2O3P

Frequencies (harmonic, cm-1): 43, 51, 57, 72, 101, 119, 139, 151, 167, 178, 186, 192, 211, 215, 245, 255, 262, 271, 296, 304, 315, 330, 356, 370, 382, 407, 434, 460, 494, 525, 551, 577, 598, 619, 648, 681, 716, 727, 752, 767, 793, 820, 827, 835, 866, 884, 893, 911, 924, 930, 958, 964, 969, 976, 995, 1010, 1030, 1050, 1071, 1089, 1120, 1124, 1138, 1148, 1172, 1183, 1196, 1228, 1241, 1248, 1269, 1292, 1302, 1312, 1321, 1327, 1334, 1338, 1347, 1363, 1375, 1382, 1385, 1391, 1399, 1403, 1410, 1412, 1416, 1460, 1467, 1475, 1483, 1484, 1487, 1488, 1490, 1496, 1501, 1505, 1514, 1521, 1605, 1759, 2978, 2987, 3002, 3023, 3024, 3027, 3034, 3040, 3044, 3048, 3054, 3065, 3076, 3079, 3104, 3108, 3110, 3114, 3117, 3118, 3121, 3121, 3138, 3161, 3523
Zero-point energy: 1020.1 kJ/mol
Entropy at 298.15 K (vibrations below 60 cm^-1 counted as 60): 610.4 J/(mol K)
Rotational constants (GHz): 0.588, 0.235, 0.221

### CC(=O)[C@]12CC[C@H](P(C)C)[C@@H]([N+](=O)[O-])[C@H]1CCCCN2, C14H25N2O3P

Frequencies (harmonic, cm-1): 26, 35, 57, 74, 80, 107, 122, 135, 155, 160, 179, 195, 216, 224, 237, 261, 264, 273, 287, 298, 312, 336, 353, 356, 403, 414, 423, 478, 495, 502, 526, 570, 595, 628, 665, 690, 708, 724, 734, 762, 783, 825, 836, 837, 862, 874, 886, 902, 923, 927, 941, 962, 971, 984, 990, 992, 1020, 1050, 1056, 1095, 1105, 1118, 1126, 1150, 1165, 1171, 1192, 1210, 1233, 1251, 1262, 1281, 1303, 1304, 1320, 1324, 1335, 1337, 1350, 1367, 1376, 1381, 1386, 1393, 1395, 1403, 1406, 1407, 1420, 1460, 1468, 1473, 1475, 1475, 1482, 1488, 1492, 1495, 1498, 1501, 1504, 1510, 1603, 1751, 3009, 3010, 3022, 3025, 3030, 3035, 3042, 3045, 3049, 3057, 3065, 3073, 3080, 3085, 3091, 3097, 3103, 3112, 3117, 3118, 3118, 3136, 3145, 3162, 3558
Zero-point energy: 1018.6 kJ/mol
Entropy at 298.15 K (vibrations below 60 cm^-1 counted as 60): 617.8 J/(mol K)
Rotational constants (GHz): 0.479, 0.248, 0.204

### CC(=O)[C@]12CC[C@H](SCS)[C@]1(O)C[C@H](NN)C2, C11H20N2O2S2

Frequencies (harmonic, cm-1): 31, 58, 82, 96, 104, 121, 158, 173, 176, 191, 209, 214, 247, 254, 267, 295, 307, 322, 345, 354, 365, 394, 406, 442, 471, 500, 574, 591, 608, 666, 681, 694, 724, 762, 772, 798, 805, 838, 874, 887, 901, 915, 943, 957, 974, 984, 990, 1013, 1020, 1043, 1069, 1102, 1110, 1139, 1152, 1159, 1165, 1176, 1191, 1211, 1229, 1236, 1246, 1251, 1276, 1286, 1301, 1310, 1320, 1329, 1340, 1349, 1379, 1380, 1394, 1458, 1468, 1480, 1484, 1492, 1498, 1516, 1530, 1677, 1739, 2692, 3045, 3057, 3062, 3064, 3067, 3080, 3084, 3092, 3118, 3123, 3126, 3134, 3142, 3151, 3176, 3428, 3534, 3558, 3819
Zero-point energy: 817.0 kJ/mol
Entropy at 298.15 K (vibrations below 60 cm^-1 counted as 60): 566.3 J/(mol K)
Rotational constants (GHz): 0.564, 0.288, 0.257

### CC(=O)[C@]12CC[C@H](SCS)[C@@]1(O)C[C@H](NN)C2, C11H20N2O2S2

Frequencies (harmonic, cm-1): 33, 43, 66, 72, 93, 112, 140, 147, 173, 183, 201, 209, 230, 262, 271, 300, 315, 322, 340, 356, 372, 391, 431, 452, 459, 481, 543, 562, 614, 640, 653, 667, 701, 749, 774, 834, 850, 857, 873, 899, 912, 939, 951, 957, 972, 1005, 1008, 1016, 1032, 1072, 1096, 1102, 1104, 1139, 1152, 1160, 1175, 1185, 1199, 1219, 1237, 1247, 1258, 1274, 1278, 1301, 1313, 1318, 1330, 1347, 1351, 1362, 1395, 1407, 1416, 1464, 1472, 1482, 1487, 1488, 1504, 1508, 1511, 1682, 1758, 2688, 2917, 3040, 3046, 3046, 3052, 3054, 3064, 3076, 3106, 3110, 3117, 3126, 3129, 3142, 3167, 3418, 3519, 3563, 3682
Zero-point energy: 815.3 kJ/mol
Entropy at 298.15 K (vibrations below 60 cm^-1 counted as 60): 575.9 J/(mol K)
Rotational constants (GHz): 0.466, 0.336, 0.235